## Conformers (calculated, isolated molecules, atoms numbered as in the SMILES, hydrogens last, from a machine-learned potential, ±0.4 kJ/mol)

### Cc1ccncc1N(C)C

conformer,shape,energy above the lowest (kJ/mol)
1,C6-C7-N8-C9 19°,0.0
2,C6-C7-N8-C9 92°,15.1

### Cc1cnccc1C(C)C

conformer,shape,energy above the lowest (kJ/mol)
1,C6-C7-C8-C9 62°,0.0
2,C6-C7-C8-C9 103°,8.0